## Binding of pairs of molecules (computed, isolated molecules, best geometry found, against the relaxed molecules far apart, ±0.004 eV)

pair	energy gained on contact (eV)
COC[P@@H]CCl with ethylene oxide (C1CO1)	0.195
acetic acid (CC(=O)O) with bromine (BrBr)	0.240
NCCCCN with aniline (Nc1ccccc1)	0.267
ammonium ([NH4+]) with furan (c1ccoc1)	0.695
guanidinium (NC(N)=[NH2+]) with glyoxal (O=CC=O)	0.725
ammonium ([NH4+]) with hydrogen cyanide (C#N)	0.943